# Reaction enthalpies from bond strengths, computed (isolated molecules, 298.15 K, bond dissociation enthalpies in kcal/mol, ±0.5 kcal/mol)

CC(=O)CC1=NNCC1 + hydrogen peroxide, OO → CC(=O)CO + OC1=NNCC1
Broken: C-C in CC(=O)CC1=NNCC1 99.0, O-O in hydrogen peroxide, OO 50.1
Formed: C-O in CC(=O)CO 90.4, C-O in OC1=NNCC1 115.5
ΔH = 149.1 - 205.9 = -56.8 kcal/mol